Bond lengths and angles, computed (isolated molecules, atoms numbered as in the SMILES, hydrogens last)

CC(C)(C)N1CCC(N)CC1

bond     length (Å)
C1-C2    1.529
C2-C3    1.530
C2-C4    1.533
C2-N5    1.483
N5-C6    1.459
C6-C7    1.522
C7-C8    1.524
C8-N9    1.460
C8-C10   1.517
C10-C11  1.522
C11-N5   1.460
C1-H12   1.090
C1-H13   1.089
C1-H14   1.088
C3-H15   1.088
C3-H16   1.090
C3-H17   1.089
C4-H18   1.090
C4-H19   1.090
C4-H20   1.090
C6-H21   1.086
C6-H22   1.103
C7-H23   1.093
C7-H24   1.093
C8-H25   1.095
N9-H26   1.014
N9-H27   1.013
C10-H28  1.090
C10-H29  1.094
C11-H30  1.103
C11-H31  1.086

angle      value (degrees)
C1-C2-C3   107.1
C1-C2-C4   109.2
C1-C2-N5   109.0
C3-C2-C4   109.2
C3-C2-N5   108.9
C4-C2-N5   113.3
C2-N5-C6   114.3
C2-N5-C11  114.4
C6-N5-C11  108.9
N5-C6-C7   110.4
C6-C7-C8   111.2
C7-C8-N9   115.0
C7-C8-C10  108.7
N9-C8-C10  109.8

CC(C)(C)N1CCC(c2ccccc2)CC1

bond     length (Å)
C1-C2    1.529
C2-C3    1.529
C2-C4    1.533
C2-N5    1.484
N5-C6    1.460
C6-C7    1.521
C7-C8    1.527
C8-C9    1.506
C9:C10   1.394
C10:C11  1.392
C11:C12  1.389
C12:C13  1.392
C13:C14  1.390
C8-C15   1.527
C15-C16  1.521
C16-N5   1.460
C14:C9   1.397
C1-H17   1.090
C1-H18   1.089
C1-H19   1.088
C3-H20   1.088
C3-H21   1.089
C3-H22   1.090
C4-H23   1.090
C4-H24   1.090
C4-H25   1.090
C6-H26   1.104
C6-H27   1.086
C7-H28   1.092
C7-H29   1.092
C8-H30   1.096
C10-H31  1.083
C11-H32  1.081
C12-H33  1.081
C13-H34  1.081
C14-H35  1.082
C15-H36  1.092
C15-H37  1.092
C16-H38  1.104
C16-H39  1.086

angle      value (degrees)
C1-C2-C3   107.1
C1-C2-C4   109.1
C1-C2-N5   109.0
C3-C2-C4   109.1
C3-C2-N5   109.0
C4-C2-N5   113.3
C2-N5-C6   114.3
C2-N5-C16  114.3
C6-N5-C16  109.0
N5-C6-C7   110.8
C6-C7-C8   110.8
C7-C8-C9   112.9
C7-C8-C15  108.4
C9-C8-C15  112.9

CC(C)(C)N1CCCCC1

bond     length (Å)
C1-C2    1.529
C2-C3    1.529
C2-C4    1.533
C2-N5    1.483
N5-C6    1.460
C6-C7    1.522
C7-C8    1.521
C8-C9    1.521
C9-C10   1.522
C10-N5   1.460
C1-H11   1.088
C1-H12   1.089
C1-H13   1.090
C3-H14   1.090
C3-H15   1.088
C3-H16   1.089
C4-H17   1.090
C4-H18   1.090
C4-H19   1.090
C6-H20   1.086
C6-H21   1.104
C7-H22   1.091
C7-H23   1.092
C8-H24   1.094
C8-H25   1.091
C9-H26   1.092
C9-H27   1.092
C10-H28  1.103
C10-H29  1.086

angle      value (degrees)
C1-C2-C3   107.0
C1-C2-C4   109.2
C1-C2-N5   108.9
C3-C2-C4   109.2
C3-C2-N5   108.9
C4-C2-N5   113.4
C2-N5-C6   114.4
C2-N5-C10  114.3
C6-N5-C10  109.0
N5-C6-C7   110.8
C6-C7-C8   110.8
C7-C8-C9   109.4
C8-C9-C10  110.8
C9-C10-N5  110.7

CC(C)C1CCN(C#N)CC1

bond     length (Å)
C1-C2    1.526
C2-C3    1.526
C2-C4    1.535
C4-C5    1.529
C5-C6    1.517
C6-N7    1.467
N7-C8    1.340
C8#N9    1.162
N7-C10   1.467
C10-C11  1.517
C11-C4   1.529
C1-H12   1.092
C1-H13   1.089
C1-H14   1.088
C2-H15   1.096
C3-H16   1.090
C3-H17   1.092
C3-H18   1.088
C4-H19   1.099
C5-H20   1.089
C5-H21   1.094
C6-H22   1.088
C6-H23   1.097
C10-H24  1.088
C10-H25  1.097
C11-H26  1.089
C11-H27  1.093

angle       value (degrees)
C1-C2-C3    109.2
C1-C2-C4    111.9
C3-C2-C4    111.9
C2-C4-C5    112.0
C2-C4-C11   112.0
C5-C4-C11   108.9
C4-C5-C6    112.2
C5-C6-N7    109.7
C6-N7-C8    115.1
C6-N7-C10   113.3
C8-N7-C10   115.1
N7-C8-N9    178.1
N7-C10-C11  109.7
C10-C11-C4  112.3